## Bond strengths (computed, gas phase, 298.15 K, some bonds left out, from a machine-learned potential, ±0.5 kcal/mol)

### C#Cc1cccc(NC(C)=O)n1

| bond | radicals formed | bond dissociation enthalpy (kcal/mol) |
| --- | --- | --- |
| C-C | [C]#C + CC(=O)Nc1ccc[c]n1 | 133.8 |
| C-H | [C]#Cc1cccc(NC(C)=O)n1 + [H] (hydrogen atom) | 132.1 |
| C-H | C#Cc1[c]ccc(NC(C)=O)n1 + [H] (hydrogen atom) | 115.0 |
| C-H | C#Cc1cc[c]c(NC(C)=O)n1 + [H] (hydrogen atom) | 114.4 |
| C-H | C#Cc1c[c]cc(NC(C)=O)n1 + [H] (hydrogen atom) | 112.7 |
| C-N | C#Cc1ccc[c]n1 + CC([NH])=O | 111.1 |
| N-H | C#Cc1cccc([N]C(C)=O)n1 + [H] (hydrogen atom) | 105.4 |
| C-H | C#Cc1cccc(NC([CH2])=O)n1 + [H] (hydrogen atom) | 97.9 |
| C-C | C#Cc1cccc(N[C]=O)n1 + [CH3] (methyl radical) | 88.8 |
| C-N | C#Cc1cccc([NH])n1 + C[C]=O (acetyl radical) | 87.9 |

### C#Cc1cccc(O)n1

| bond | radicals formed | bond dissociation enthalpy (kcal/mol) |
| --- | --- | --- |
| C-C | [C]#C + Oc1ccc[c]n1 | 134.3 |
| C-H | [C]#Cc1cccc(O)n1 + [H] (hydrogen atom) | 132.1 |
| C-H | C#Cc1[c]ccc(O)n1 + [H] (hydrogen atom) | 115.5 |
| C-H | C#Cc1cc[c]c(O)n1 + [H] (hydrogen atom) | 115.2 |
| C-O | C#Cc1ccc[c]n1 + [OH] (hydroxyl radical) | 115.1 |
| C-H | C#Cc1c[c]cc(O)n1 + [H] (hydrogen atom) | 112.9 |
| O-H | C#Cc1cccc([O])n1 + [H] (hydrogen atom) | 97.9 |

### C#Cc1cccc(OC(C)=O)n1

| bond | radicals formed | bond dissociation enthalpy (kcal/mol) |
| --- | --- | --- |
| C-C | [C]#C + CC(=O)Oc1ccc[c]n1 | 133.8 |
| C-H | [C]#Cc1cccc(OC(C)=O)n1 + [H] (hydrogen atom) | 132.5 |
| C-H | C#Cc1[c]ccc(OC(C)=O)n1 + [H] (hydrogen atom) | 115.0 |
| C-H | C#Cc1cc[c]c(OC(C)=O)n1 + [H] (hydrogen atom) | 114.2 |
| C-H | C#Cc1c[c]cc(OC(C)=O)n1 + [H] (hydrogen atom) | 113.0 |
| C-H | C#Cc1cccc(OC([CH2])=O)n1 + [H] (hydrogen atom) | 98.6 |
| C-O | C#Cc1ccc[c]n1 + CC([O])=O | 98.1 |
| C-O | C#Cc1cccc([O])n1 + C[C]=O (acetyl radical) | 80.9 |